## Bonds broken and formed (computed, isolated molecules, 298.15 K, bond dissociation enthalpies in kcal/mol, from a machine-learned potential, ±0.5 kcal/mol)

CCC(N)C(=O)OCC1CC1 + hydrogen sulfide (S) -> mercaptocyclopropane (SC1CC1) + CCC(N)C(=O)OC
Broken: C-C in CCC(N)C(=O)OCC1CC1 99.2, S-H in hydrogen sulfide (S) 90.9
Formed: C-S in mercaptocyclopropane (SC1CC1) 83.5, C-H in CCC(N)C(=O)OC 99.4
ΔH = 190.1 - 182.9 = 7.2 kcal/mol